Calculated tautomers (gas phase, 298.15 K, ±0.5 kcal/mol)

{"tautomer_a": "COC(O)=CCC(=O)C1CO1", "tautomer_b": "COC(=O)CCC(=O)C1CO1", "delta_h_a_to_b_kcal_per_mol": -27.3, "delta_g_a_to_b_kcal_per_mol": -26.9, "b_at_equilibrium": ">99"}
{"tautomer_a": "COC(O)=CC=C(O)C1CO1", "tautomer_b": "COC(=O)CCC(=O)C1CO1", "delta_h_a_to_b_kcal_per_mol": -30.1, "delta_g_a_to_b_kcal_per_mol": -30.0, "b_at_equilibrium": ">99"}
{"tautomer_a": "COC(=O)CC=C(O)C1CO1", "tautomer_b": "COC(=O)CCC(=O)C1CO1", "delta_h_a_to_b_kcal_per_mol": -9.7, "delta_g_a_to_b_kcal_per_mol": -10.0, "b_at_equilibrium": ">99"}
{"tautomer_a": "COC(O)=CCC(O)=C1CO1", "tautomer_b": "COC(=O)CCC(=O)C1CO1", "delta_h_a_to_b_kcal_per_mol": -49.0, "delta_g_a_to_b_kcal_per_mol": -48.6, "b_at_equilibrium": ">99"}